**Computed acidities of COC(=O)C1COC1=O (isolated molecules, 298.15 K, ±2 kJ/mol)**

ion formed: atom, deprotonation enthalpy (kJ/mol)
COC(=O)[C-]1COC1=O: C, 1431.9